## Conformers (calculated, isolated molecules, atoms numbered as in the SMILES, hydrogens last, from a machine-learned potential, ±0.1 kcal/mol)

### O=C(N[C@H]1C[C@H]2CCCN[C@H]2CS1)[C@H]1CCC[C@H]2NCC[C@H]2CO1

conformer,shape,energy above the lowest (kcal/mol)
1,O1-C2-N3-C4 6°; C2-N3-C4-C5 -63°; O1-C2-C14-C15 53°; hydrogen bond N3-H···O24 2.03 Å,0.00
2,O1-C2-N3-C4 -3°; C2-N3-C4-C5 79°; O1-C2-C14-C15 50°,0.89
3,O1-C2-N3-C4 -3°; C2-N3-C4-C5 90°; O1-C2-C14-C15 59°,0.92
4,O1-C2-N3-C4 7°; C2-N3-C4-C5 -65°; O1-C2-C14-C15 52°; hydrogen bond N3-H···O24 2.02 Å,1.15
5,O1-C2-N3-C4 -2°; C2-N3-C4-C5 86°; O1-C2-C14-C15 62°,5.23

### O=C(N[C@H]1C[C@H]2CCCS[C@H]2C1)c1nsc2ccccc12

conformer,shape,energy above the lowest (kcal/mol)
1,O1-C2-N3-C4 -4°; C2-N3-C4-C5 145°; O1-C2-C13-N14 178°; C5 on C6 axial; C12 on C11 equatorial,0.00
2,O1-C2-N3-C4 -4°; C2-N3-C4-C5 156°; O1-C2-C13-N14 -180°; C5 on C6 axial; C12 on C11 equatorial,0.08
3,O1-C2-N3-C4 2°; C2-N3-C4-C5 75°; O1-C2-C13-N14 -176°; C5 on C6 equatorial; C12 on C11 axial,1.45
4,O1-C2-N3-C4 1°; C2-N3-C4-C5 -62°; O1-C2-C13-N14 -178°; C5 on C6 equatorial; C12 on C11 axial,1.83
5,O1-C2-N3-C4 -3°; C2-N3-C4-C5 156°; O1-C2-C13-N14 179°,3.68